Computed enthalpies of isomers of C11H15FN2O5 (gas phase, 298.15 K, ±0.3 kcal/mol)

| isomer | relative enthalpy (kcal/mol) |
| --- | --- |
| COC(=O)N(C(=O)N1CCC1)[C@@H]1C[C@@H](C(=O)O)[C@H]1F | 1.3 |
| COC(=O)N(C(=O)N1CCC1)[C@@H]1C[C@H](C(=O)O)[C@@H]1F | 2.6 |
| COC(=O)N(C(=O)N1CCC1)[C@@H]1C[C@H](C(=O)O)[C@H]1F | 0.0 |
| COC(=O)N(C(=O)N1CCC1)[C@@H]1C[C@@H](C(=O)O)[C@@H]1F | 2.8 |